## Bond lengths and angles (calculated, gas phase, atoms numbered as in the SMILES, hydrogens last)

### C[Si](C)(C)c1ncc(Cl)cc1OC(=O)C1CCC1

bond,length (Å)
C1-Si2,1.867
Si2-C3,1.859
Si2-C4,1.868
Si2-C5,1.895
C5:N6,1.350
N6:C7,1.330
C7:C8,1.391
C8-Cl9,1.726
C8:C10,1.383
C10:C11,1.385
C11-O12,1.390
O12-C13,1.369
C13=O14,1.199
C13-C15,1.495
C15-C16,1.541
C16-C17,1.544
C17-C18,1.543
C11:C5,1.394
C18-C15,1.556

angle,value (degrees)
C1-Si2-C3,110.6
C1-Si2-C4,110.2
C1-Si2-C5,110.1
C3-Si2-C4,110.5
C3-Si2-C5,107.1
C4-Si2-C5,108.3
Si2-C5-N6,116.9
Si2-C5-C11,123.3
N6-C5-C11,119.8
C5-N6-C7,119.4
N6-C7-C8,122.4
C7-C8-Cl9,119.8
C7-C8-C10,119.9
Cl9-C8-C10,120.2

### C[Si](C)(C)c1nccc(C(F)F)c1O[C@@H](C#N)c1nc[nH]n1

bond,length (Å)
C1-Si2,1.866
Si2-C3,1.867
Si2-C4,1.861
Si2-C5,1.903
C5:N6,1.349
N6:C7,1.334
C7:C8,1.385
C8:C9,1.389
C9-C10,1.500
C10-F11,1.367
C10-F12,1.359
C9:C13,1.389
C13-O14,1.385
O14-C15,1.428
C15-C16,1.468
C16#N17,1.155
C15-C18,1.495
C18:N19,1.359
N19:C20,1.316
C20:N21,1.343
N21:N22,1.347
C13:C5,1.401
N22:C18,1.321

angle,value (degrees)
C1-Si2-C3,111.1
C1-Si2-C4,109.2
C1-Si2-C5,113.3
C3-Si2-C4,110.6
C3-Si2-C5,106.8
C4-Si2-C5,105.7
Si2-C5-N6,111.1
Si2-C5-C13,128.8
N6-C5-C13,120.1
C5-N6-C7,119.4
N6-C7-C8,123.3
C7-C8-C9,118.5
C8-C9-C10,119.5
C8-C9-C13,118.1